Calculated proton affinities (gas phase, 298.15 K, from a machine-learned potential, ±2 kJ/mol)

Brc1ncccn1:

| ion formed | atom | proton affinity (kJ/mol) |
| --- | --- | --- |
| Brc1nccc[nH+]1 | N | 873.2 |

C#CCCC(C)NC(C)=O:

| ion formed | atom | proton affinity (kJ/mol) |
| --- | --- | --- |
| C#CCCC(C)NC(C)=[OH+] | O | 923.1 |

NC(=O)CCC(Br)Cc1ccccc1:

| ion formed | atom | proton affinity (kJ/mol) |
| --- | --- | --- |
| NC(=[OH+])CCC(Br)Cc1ccccc1 | O | 902.1 |

COCCC(=O)SCC1CC1:

| ion formed | atom | proton affinity (kJ/mol) |
| --- | --- | --- |
| COCCC(=[OH+])SCC1CC1 | O | 903.2 |
| COCCC(=O)[SH+]CC1CC1 | S | 834.6 |

C=CCNC(=O)CC(=O)OC:

| ion formed | atom | proton affinity (kJ/mol) |
| --- | --- | --- |
| C=CCNC(=[OH+])CC(=O)OC | O | 921.3 |

CC(=O)CC1=CCCC1C1CO1:

| ion formed | atom | proton affinity (kJ/mol) |
| --- | --- | --- |
| CC(=[OH+])CC1=CCCC1C1CO1 | O | 910.9 |

CC(=O)CC1CCC1P(C)C:

| ion formed | atom | proton affinity (kJ/mol) |
| --- | --- | --- |
| CC(=O)CC1CCC1[PH+](C)C | P | 1011.7 |